Calculated isomers of C9H9NO5 (gas phase, 298.15 K, ±3 kJ/mol)

isomer                           relative enthalpy (kJ/mol)
O=C(O)COCc1ccc([N+](=O)[O-])cc1  354.4
O=C(O)CN(Oc1ccccc1)C(=O)O        157.9
O=C(O)COC(=O)OCc1ccncc1          54.1
COc1ccc(N(C(=O)O)C(=O)O)cc1      0.0